## Enthalpies of isomers (computed, gas phase, 298.15 K)

### C14H16O (±0.2 kcal/mol)

isomer: ΔH relative to the lowest isomer listed (kcal/mol)
C=CC/C=C/O[C@@H](C=C)c1ccccc1: 0.0
C=CC/C=C\O[C@@H](C=C)c1ccccc1: 0.0

### C8H14O (±0.19 kcal/mol)

CC(C)(C)/C=C\[C@@H]1CO1: 4.0
CC(C)(C)/C=C/[C@@H]1CO1: 0.0

### C8H15N4OP (±0.6 kcal/mol)

CN(C)c1cnc(P(C)C)nc1NO: 22.8
C[P@@](CCCO)c1nccc(NN)n1: 0.0

### C6H9NO (±0.18 kcal/mol)

C=C/C=C\C=N\CO: 2.1
C=C/C=C/C=N/CO: 0.0

### C4H7NO (±0.16 kcal/mol)

CC/N=C\C=O: 6.2
CC/N=C/C=O: 0.0

### C6H15NO2S (±0.2 kcal/mol)

CSC[C@@H](O)[C@H](O)N(C)C: 1.1
CSC[C@@H](O)[C@@H](O)N(C)C: 0.0